## Calculated electron affinities of radicals (gas phase, 298.15 K, machine-learned potential, ±2 kJ/mol)

radical: anion | electron affinity (kJ/mol)
C=C(COC=C[NH])N(C)C: C=C(COC=C[NH-])N(C)C | 98.5
O=C(O)[CH]c1cc(CF)[nH]n1: O=C(O)[CH-]c1cc(CF)[nH]n1 | 194.6
COC(=O)c1cccc([NH])c1S: COC(=O)c1cccc([NH-])c1S | 204.9
COC(=O)c1cccc(N)c1[S]: COC(=O)c1cccc(N)c1[S-] | 244.2
CC#CCC(=O)C=C([O])c1cccs1: CC#CCC(=O)C=C([O-])c1cccs1 | 303.6
[O]C(=O)Cc1cc(CF)[nH]n1: O=C([O-])Cc1cc(CF)[nH]n1 | 345.7
O=C(O)CC1=N[N]C(CF)=C1: O=C(O)Cc1cc(CF)[n-]n1 | 384.3